**Electron affinities of radicals (computed, gas phase, 298.15 K, ±0.5 kcal/mol)**

radical	anion	electron affinity (kcal/mol)
N#CC1CCN([O])CC1	N#CC1CCN([O-])CC1	23.9
N#C[C]1CCN(O)CC1	N#C[C-]1CCN(O)CC1	33.6
CSCOC(=O)N[CH]C(N)=O	CSCOC(=O)N[CH-]C(N)=O	37.6
CN(C)[CH]C(=O)c1ccc(C(F)(F)F)cc1	CN(C)[CH-]C(=O)c1ccc(C(F)(F)F)cc1	39.2
CC(=O)NCC(O)[CH]C(N)=O	CC(=O)NCC(O)[CH-]C(N)=O	51.7
[CH2]C(=O)NCC(O)CC(N)=O	[CH2-]C(=O)NCC(O)CC(N)=O	51.7
CC(=O)NCC([O])CC(N)=O	CC(=O)NCC([O-])CC(N)=O	77.5
CC(=O)[N]CC(O)CC(N)=O	CC(=O)[N-]CC(O)CC(N)=O	77.5
CSCOC(=O)[N]CC(N)=O	CSCOC(=O)[N-]CC(N)=O	79.8
CC(=O)NCC(O)CC([NH])=O	CC(=O)NCC(O)CC([NH-])=O	81.2
CSCOC(=O)NCC([NH])=O	CSCOC(=O)NCC([NH-])=O	82.4